Geometry and vibrations, computed (gas phase, Å, at the energy minimum)

O=C1C=CC(=O)C(C(F)(F)F)=C1, C7H3F3O2

15
C7H3F3O2
O -1.7992 -1.4922 -0.4941
C 0.8491 0.6361 0.5797
C 0.5291 0.7852 -1.9268
F -0.4458 -2.1577 1.9892
H 0.8479 1.2237 -2.8618
H -1.0274 -0.4360 -2.7104
F 0.1607 -0.3503 2.9841
C -0.4723 -0.1006 -1.8458
O 2.1736 2.0189 -0.7786
C -0.8913 -0.6870 -0.5557
C -0.1529 -0.2477 0.6606
C 1.2614 1.2151 -0.7204
F -1.8511 -0.5420 2.2489
H 1.3979 0.9679 1.4493
C -0.5797 -0.8333 1.9818

Frequencies (harmonic, cm-1): 55, 83, 126, 166, 227, 284, 302, 342, 427, 443, 463, 515, 544, 574, 647, 656, 744, 794, 804, 855, 862, 953, 1017, 1018, 1114, 1206, 1216, 1228, 1300, 1318, 1384, 1426, 1646, 1681, 1720, 1727, 3198, 3214, 3215
Zero-point energy: 236.2 kJ/mol
Entropy at 298.15 K (vibrations below 60 cm^-1 counted as 60): 410.9 J/(mol K)
Rotational constants (GHz): 1.587, 0.740, 0.554

O=C[C@@H]1CCCc2c([C@@H](B(O)O)[N+](=O)[O-])c[nH]c2NC1, C11H16BN3O5

36
C11H16BN3O5
C 0.1889 -0.2151 -2.9680
C -0.0008 1.4311 -0.3572
H -0.2753 2.1438 0.4229
C 2.5546 -0.8973 -3.3514
H 1.8812 1.0972 -3.2184
O -2.3219 0.5650 4.8034
C 1.6612 0.1436 -2.7229
H 1.8767 2.3530 -0.8694
O 1.0199 0.0004 2.7609
C 2.1082 0.2452 -1.2553
H -0.4183 1.8461 -1.2736
C -1.1764 -0.2724 1.2324
C -0.6185 0.1016 -0.0389
N -0.3401 -1.2947 -2.1563
H -3.5200 -0.5341 2.1246
C -0.6774 -1.0283 -0.8307
C -1.5447 -1.5940 1.1641
H 0.2014 -2.1399 -2.2711
H 3.1983 0.3309 -1.2384
H -1.4973 -2.9291 -0.4765
O 0.1657 1.5001 4.0616
H 1.8703 -0.6942 -0.7521
H -1.4282 1.6344 2.1499
H 0.0871 -0.5197 -4.0088
B -2.4160 0.2509 3.4979
C 1.5321 1.4039 -0.4507
H -1.4982 1.0275 4.9952
N 0.0969 0.6931 3.1335
H 1.9437 1.3312 0.5573
O -3.5653 -0.3162 3.0589
C -1.2487 0.5933 2.4342
N -1.2369 -2.0391 -0.0942
O 2.1701 -1.9744 -3.7438
H -1.9517 -2.2557 1.9085
H -0.4488 0.6518 -2.8302
H 3.6282 -0.6397 -3.3973

Frequencies (harmonic, cm-1): 28, 41, 48, 59, 78, 94, 108, 124, 149, 172, 213, 254, 269, 284, 291, 331, 349, 358, 371, 384, 408, 439, 474, 484, 506, 552, 565, 597, 618, 627, 663, 679, 712, 712, 742, 751, 761, 772, 789, 816, 835, 879, 884, 924, 929, 946, 972, 1012, 1037, 1058, 1079, 1085, 1094, 1117, 1129, 1153, 1189, 1200, 1223, 1240, 1257, 1273, 1296, 1305, 1313, 1334, 1358, 1362, 1372, 1391, 1392, 1399, 1407, 1421, 1430, 1481, 1484, 1488, 1492, 1496, 1525, 1547, 1583, 1604, 1641, 1769, 2929, 3009, 3026, 3032, 3046, 3052, 3070, 3078, 3080, 3094, 3150, 3262, 3554, 3676, 3771, 3828
Zero-point energy: 758.0 kJ/mol
Entropy at 298.15 K (vibrations below 60 cm^-1 counted as 60): 578.9 J/(mol K)
Rotational constants (GHz): 0.751, 0.196, 0.172

COc1ccncc1C(N)=O, C7H8N2O2

19
C7H8N2O2
H -0.8679 -2.2002 0.4718
C 0.4857 -0.0209 0.9906
C 0.2409 1.3940 -0.9350
H -0.5434 -0.3921 -2.8720
H -0.1392 1.6168 -1.9185
O 0.8181 -1.2798 2.9680
H -1.9237 -1.4065 -2.3995
H -0.5579 -3.0508 1.9687
O -0.8154 -0.7724 -0.8495
C 1.0369 2.3266 -0.2849
H 1.6796 0.8385 2.5175
C 0.3065 -1.2331 1.8627
H -1.9914 0.3499 -2.1402
N -0.4314 -2.2548 1.3717
N 1.5548 2.1549 0.9305
C -0.0453 0.1938 -0.2900
C 1.2693 0.9991 1.5305
C -1.3440 -0.5261 -2.1456
H 1.2676 3.2629 -0.7768

Frequencies (harmonic, cm-1): 33, 97, 127, 218, 231, 270, 291, 297, 375, 399, 407, 527, 560, 606, 633, 639, 735, 753, 800, 828, 837, 969, 1014, 1072, 1081, 1120, 1150, 1183, 1209, 1217, 1273, 1298, 1318, 1388, 1446, 1482, 1508, 1518, 1528, 1611, 1624, 1637, 1747, 3040, 3118, 3167, 3177, 3208, 3233, 3602, 3748
Zero-point energy: 390.9 kJ/mol
Entropy at 298.15 K (vibrations below 60 cm^-1 counted as 60): 408.0 J/(mol K)
Rotational constants (GHz): 1.405, 1.176, 0.643